Bond dissociation enthalpy by substituent, computed (isolated molecules, 298.15 K, machine-learned potential, ±2 kJ/mol)

| substituent | molecule | product | bond dissociation enthalpy (kJ/mol) |
| --- | --- | --- | --- |
| acetamido | C=CCCOCOCNC(C)=O | C=CCCO[CH]OCNC(C)=O + [H] | 403 |
| phenyl | C=CCCOCOCc1ccccc1 | C=CCCO[CH]OCc1ccccc1 + [H] | 405 |
| 2-furyl | C=CCCOCOCc1ccco1 | C=CCCO[CH]OCc1ccco1 + [H] | 405 |
| 4-aminophenyl | C=CCCOCOCc1ccc(N)cc1 | C=CCCO[CH]OCc1ccc(N)cc1 + [H] | 409 |
| silyl | C=CCCOCOC[SiH3] | C=CCCO[CH]OC[SiH3] + [H] | 409 |
| H | C=CCCOCOC | C=CCCO[CH]OC + [H] | 407 |